Computed bond lengths and angles (gas phase, atoms numbered as in the SMILES, hydrogens last)

COCC(=O)C[C@H](O)C#N

{"bond": "C1-O2", "length_angstrom": 1.413}
{"bond": "O2-C3", "length_angstrom": 1.402}
{"bond": "C3-C4", "length_angstrom": 1.512}
{"bond": "C4=O5", "length_angstrom": 1.213}
{"bond": "C4-C6", "length_angstrom": 1.508}
{"bond": "C6-C7", "length_angstrom": 1.526}
{"bond": "C7-O8", "length_angstrom": 1.403}
{"bond": "C7-C9", "length_angstrom": 1.482}
{"bond": "C9#N10", "length_angstrom": 1.156}
{"bond": "C1-H11", "length_angstrom": 1.093}
{"bond": "C1-H12", "length_angstrom": 1.093}
{"bond": "C1-H13", "length_angstrom": 1.085}
{"bond": "C3-H14", "length_angstrom": 1.095}
{"bond": "C3-H15", "length_angstrom": 1.098}
{"bond": "C6-H16", "length_angstrom": 1.092}
{"bond": "C6-H17", "length_angstrom": 1.090}
{"bond": "C7-H18", "length_angstrom": 1.089}
{"bond": "O8-H19", "length_angstrom": 0.966}

{"angle": "C1-O2-C3", "value_degrees": 111.5}
{"angle": "O2-C3-C4", "value_degrees": 110.3}
{"angle": "C3-C4-O5", "value_degrees": 119.4}
{"angle": "C3-C4-C6", "value_degrees": 118.1}
{"angle": "O5-C4-C6", "value_degrees": 122.5}
{"angle": "C4-C6-C7", "value_degrees": 112.5}
{"angle": "C6-C7-O8", "value_degrees": 113.1}
{"angle": "C6-C7-C9", "value_degrees": 109.8}
{"angle": "O8-C7-C9", "value_degrees": 111.9}
{"angle": "C7-C9-N10", "value_degrees": 178.2}

COCC(=O)C[C@H](O)[C@@H]1CO1

{"bond": "C1-O2", "length_angstrom": 1.411}
{"bond": "O2-C3", "length_angstrom": 1.405}
{"bond": "C3-C4", "length_angstrom": 1.513}
{"bond": "C4=O5", "length_angstrom": 1.215}
{"bond": "C4-C6", "length_angstrom": 1.510}
{"bond": "C6-C7", "length_angstrom": 1.537}
{"bond": "C7-O8", "length_angstrom": 1.406}
{"bond": "C7-C9", "length_angstrom": 1.512}
{"bond": "C9-C10", "length_angstrom": 1.457}
{"bond": "C10-O11", "length_angstrom": 1.438}
{"bond": "O11-C9", "length_angstrom": 1.430}
{"bond": "C1-H12", "length_angstrom": 1.086}
{"bond": "C1-H13", "length_angstrom": 1.094}
{"bond": "C1-H14", "length_angstrom": 1.093}
{"bond": "C3-H15", "length_angstrom": 1.096}
{"bond": "C3-H16", "length_angstrom": 1.094}
{"bond": "C6-H17", "length_angstrom": 1.087}
{"bond": "C6-H18", "length_angstrom": 1.089}
{"bond": "C7-H19", "length_angstrom": 1.092}
{"bond": "O8-H20", "length_angstrom": 0.965}
{"bond": "C9-H21", "length_angstrom": 1.086}
{"bond": "C10-H22", "length_angstrom": 1.080}
{"bond": "C10-H23", "length_angstrom": 1.082}

{"angle": "C1-O2-C3", "value_degrees": 111.1}
{"angle": "O2-C3-C4", "value_degrees": 111.1}
{"angle": "C3-C4-O5", "value_degrees": 118.9}
{"angle": "C3-C4-C6", "value_degrees": 120.3}
{"angle": "O5-C4-C6", "value_degrees": 120.8}
{"angle": "C4-C6-C7", "value_degrees": 109.8}
{"angle": "C6-C7-O8", "value_degrees": 111.7}
{"angle": "C6-C7-C9", "value_degrees": 110.5}
{"angle": "O8-C7-C9", "value_degrees": 112.3}
{"angle": "C7-C9-C10", "value_degrees": 121.6}
{"angle": "C7-C9-O11", "value_degrees": 115.7}
{"angle": "C10-C9-O11", "value_degrees": 59.7}
{"angle": "C9-C10-O11", "value_degrees": 59.2}
{"angle": "C10-O11-C9", "value_degrees": 61.1}

COCC(=O)C[C@H](O)S(C)(=O)=O

{"bond": "C1-O2", "length_angstrom": 1.420}
{"bond": "O2-C3", "length_angstrom": 1.388}
{"bond": "C3-C4", "length_angstrom": 1.512}
{"bond": "C4=O5", "length_angstrom": 1.214}
{"bond": "C4-C6", "length_angstrom": 1.520}
{"bond": "C6-C7", "length_angstrom": 1.528}
{"bond": "C7-O8", "length_angstrom": 1.389}
{"bond": "C7-S9", "length_angstrom": 1.816}
{"bond": "S9-C10", "length_angstrom": 1.762}
{"bond": "S9=O11", "length_angstrom": 1.440}
{"bond": "S9=O12", "length_angstrom": 1.437}
{"bond": "C1-H13", "length_angstrom": 1.085}
{"bond": "C1-H14", "length_angstrom": 1.093}
{"bond": "C1-H15", "length_angstrom": 1.089}
{"bond": "C3-H16", "length_angstrom": 1.099}
{"bond": "C3-H17", "length_angstrom": 1.094}
{"bond": "C6-H18", "length_angstrom": 1.090}
{"bond": "C6-H19", "length_angstrom": 1.091}
{"bond": "C7-H20", "length_angstrom": 1.090}
{"bond": "O8-H21", "length_angstrom": 0.973}
{"bond": "C10-H22", "length_angstrom": 1.087}
{"bond": "C10-H23", "length_angstrom": 1.086}
{"bond": "C10-H24", "length_angstrom": 1.085}

{"angle": "C1-O2-C3", "value_degrees": 112.5}
{"angle": "O2-C3-C4", "value_degrees": 114.6}
{"angle": "C3-C4-O5", "value_degrees": 123.0}
{"angle": "C3-C4-C6", "value_degrees": 116.2}
{"angle": "O5-C4-C6", "value_degrees": 120.8}
{"angle": "C4-C6-C7", "value_degrees": 112.1}
{"angle": "C6-C7-O8", "value_degrees": 114.5}
{"angle": "C6-C7-S9", "value_degrees": 106.9}
{"angle": "O8-C7-S9", "value_degrees": 110.8}
{"angle": "C7-S9-C10", "value_degrees": 103.7}
{"angle": "C7-S9-O11", "value_degrees": 107.5}
{"angle": "C7-S9-O12", "value_degrees": 107.3}
{"angle": "C10-S9-O11", "value_degrees": 108.5}
{"angle": "C10-S9-O12", "value_degrees": 109.4}

COC[C@H](O)CC(=O)Cc1ccc(OC)cc1

{"bond": "C1-O2", "length_angstrom": 1.409}
{"bond": "O2-C3", "length_angstrom": 1.412}
{"bond": "C3-C4", "length_angstrom": 1.521}
{"bond": "C4-O5", "length_angstrom": 1.413}
{"bond": "C4-C6", "length_angstrom": 1.526}
{"bond": "C6-C7", "length_angstrom": 1.511}
{"bond": "C7=O8", "length_angstrom": 1.218}
{"bond": "C7-C9", "length_angstrom": 1.513}
{"bond": "C9-C10", "length_angstrom": 1.508}
{"bond": "C10:C11", "length_angstrom": 1.396}
{"bond": "C11:C12", "length_angstrom": 1.384}
{"bond": "C12:C13", "length_angstrom": 1.395}
{"bond": "C13-O14", "length_angstrom": 1.359}
{"bond": "O14-C15", "length_angstrom": 1.415}
{"bond": "C13:C16", "length_angstrom": 1.392}
{"bond": "C16:C17", "length_angstrom": 1.394}
{"bond": "C17:C10", "length_angstrom": 1.390}
{"bond": "C1-H18", "length_angstrom": 1.086}
{"bond": "C1-H19", "length_angstrom": 1.094}
{"bond": "C1-H20", "length_angstrom": 1.094}
{"bond": "C3-H21", "length_angstrom": 1.095}
{"bond": "C3-H22", "length_angstrom": 1.097}
{"bond": "C4-H23", "length_angstrom": 1.090}
{"bond": "O5-H24", "length_angstrom": 0.965}
{"bond": "C6-H25", "length_angstrom": 1.093}
{"bond": "C6-H26", "length_angstrom": 1.089}
{"bond": "C9-H27", "length_angstrom": 1.093}
{"bond": "C9-H28", "length_angstrom": 1.089}
{"bond": "C11-H29", "length_angstrom": 1.083}
{"bond": "C12-H30", "length_angstrom": 1.080}
{"bond": "C15-H31", "length_angstrom": 1.091}
{"bond": "C15-H32", "length_angstrom": 1.091}
{"bond": "C15-H33", "length_angstrom": 1.084}
{"bond": "C16-H34", "length_angstrom": 1.079}
{"bond": "C17-H35", "length_angstrom": 1.083}

{"angle": "C1-O2-C3", "value_degrees": 111.5}
{"angle": "O2-C3-C4", "value_degrees": 108.7}
{"angle": "C3-C4-O5", "value_degrees": 109.6}
{"angle": "C3-C4-C6", "value_degrees": 112.1}
{"angle": "O5-C4-C6", "value_degrees": 112.4}
{"angle": "C4-C6-C7", "value_degrees": 113.0}
{"angle": "C6-C7-O8", "value_degrees": 121.5}
{"angle": "C6-C7-C9", "value_degrees": 117.4}
{"angle": "O8-C7-C9", "value_degrees": 121.1}
{"angle": "C7-C9-C10", "value_degrees": 111.7}
{"angle": "C9-C10-C11", "value_degrees": 121.6}
{"angle": "C9-C10-C17", "value_degrees": 120.2}
{"angle": "C11-C10-C17", "value_degrees": 118.2}
{"angle": "C10-C11-C12", "value_degrees": 121.1}

COCCC(=O)C[C@H](O)Br

{"bond": "C1-O2", "length_angstrom": 1.409}
{"bond": "O2-C3", "length_angstrom": 1.409}
{"bond": "C3-C4", "length_angstrom": 1.510}
{"bond": "C4-C5", "length_angstrom": 1.498}
{"bond": "C5=O6", "length_angstrom": 1.218}
{"bond": "C5-C7", "length_angstrom": 1.516}
{"bond": "C7-C8", "length_angstrom": 1.518}
{"bond": "C8-O9", "length_angstrom": 1.363}
{"bond": "C8-Br10", "length_angstrom": 2.011}
{"bond": "C1-H11", "length_angstrom": 1.094}
{"bond": "C1-H12", "length_angstrom": 1.086}
{"bond": "C1-H13", "length_angstrom": 1.094}
{"bond": "C3-H14", "length_angstrom": 1.095}
{"bond": "C3-H15", "length_angstrom": 1.096}
{"bond": "C4-H16", "length_angstrom": 1.094}
{"bond": "C4-H17", "length_angstrom": 1.093}
{"bond": "C7-H18", "length_angstrom": 1.087}
{"bond": "C7-H19", "length_angstrom": 1.094}
{"bond": "C8-H20", "length_angstrom": 1.083}
{"bond": "O9-H21", "length_angstrom": 0.971}

{"angle": "C1-O2-C3", "value_degrees": 111.4}
{"angle": "O2-C3-C4", "value_degrees": 107.4}
{"angle": "C3-C4-C5", "value_degrees": 113.3}
{"angle": "C4-C5-O6", "value_degrees": 122.3}
{"angle": "C4-C5-C7", "value_degrees": 117.3}
{"angle": "O6-C5-C7", "value_degrees": 120.5}
{"angle": "C5-C7-C8", "value_degrees": 112.0}
{"angle": "C7-C8-O9", "value_degrees": 114.3}
{"angle": "C7-C8-Br10", "value_degrees": 106.7}
{"angle": "O9-C8-Br10", "value_degrees": 111.5}